**Bond lengths and angles (calculated, isolated molecules, atoms numbered as in the SMILES, hydrogens last)**

N[C@H]1CCCN[C@H]1NC(=O)c1c(NO)c[nH]c1F:

bond	length (Å)
N1-C2	1.464
C2-C3	1.527
C3-C4	1.526
C4-C5	1.526
C5-N6	1.465
N6-C7	1.453
C7-N8	1.454
N8-C9	1.358
C9=O10	1.229
C9-C11	1.466
C11:C12	1.439
C12-N13	1.398
N13-O14	1.428
C12:C15	1.366
C15:N16	1.393
N16:C17	1.341
C17-F18	1.328
C7-C2	1.533
C17:C11	1.373

angle	value (degrees)
N1-C2-C3	110.3
N1-C2-C7	108.2
C3-C2-C7	108.0
C2-C3-C4	112.3
C3-C4-C5	110.4
C4-C5-N6	112.6
C5-N6-C7	110.1
N6-C7-N8	106.4
N6-C7-C2	112.6
N8-C7-C2	112.0
C7-N8-C9	121.4
N8-C9-O10	122.1
N8-C9-C11	116.9
O10-C9-C11	121.0

N=C(CC(=O)O)CC(F)F:

bond	length (Å)
N1=C2	1.271
C2-C3	1.504
C3-C4	1.504
C4=O5	1.205
C4-O6	1.343
C2-C7	1.516
C7-C8	1.509
C8-F9	1.364
C8-F10	1.359

angle	value (degrees)
N1-C2-C3	117.6
N1-C2-C7	124.9
C3-C2-C7	117.5
C2-C3-C4	112.4
C3-C4-O5	125.6
C3-C4-O6	111.5
O5-C4-O6	122.9
C2-C7-C8	113.0
C7-C8-F9	110.0
C7-C8-F10	109.0
F9-C8-F10	106.6

C#Cc1nc(CC)no1:

bond	length (Å)
C1#C2	1.204
C2-C3	1.419
C3:N4	1.296
N4:C5	1.378
C5-C6	1.486
C6-C7	1.526
C5:N8	1.305
N8:O9	1.399
O9:C3	1.339

angle	value (degrees)
C1-C2-C3	179.8
C2-C3-N4	128.0
C2-C3-O9	117.8
N4-C3-O9	114.2
C3-N4-C5	101.8
N4-C5-C6	122.9
N4-C5-N8	114.3
C6-C5-N8	122.7
C5-C6-C7	111.5
C5-N8-O9	103.9
N8-O9-C3	105.7